# Fish of single atoms of C, Cl and Mg, C5Cl4Mg5, computed

Start (Å):
C (5.47, 0.07, 0.07); Mg (2.01, 1.82, 0.01); C (0.33, 2.49, -0.06); Cl (-1.21, 1.67, 0.03); Mg (-2.59, 0.37, -0.01); C (-4.10, -0.88, -0.04); Cl (-5.44, -1.97, 0.04); Mg (-5.40, -0.03, -0.01); C (-5.47, 1.93, 0.07); Cl (-4.20, 0.77, -0.01); Mg (-1.25, -1.66, -0.05); C (0.29, -2.58, 0.01); Cl (2.11, -1.63, 0.07); Mg (3.73, -0.84, 0.07)

Relaxed: C5Cl4Mg5
Energy released: 40.2 eV, ±2%

Relaxed positions (Å):
C 3.65 -2.54 -2.85
Mg 1.75 0.39 0.94
C -0.09 1.28 0.49
Cl -0.38 2.93 -0.22
Mg -2.24 1.35 0.35
C -2.72 -0.73 -0.04
Cl -6.85 -0.68 -0.18
Mg -4.75 -0.07 0.02
C -4.22 2.09 0.52
Cl -5.16 3.43 0.79
Mg -0.64 -1.04 0.16
C 1.38 -1.53 0.41
Cl 2.02 -3.18 1.00
Mg 2.53 -2.16 -1.20

---

# House of single atoms of Si, Si16

Start (Å):
Si (-4.10, 0.15, 0.00); Si (-2.17, 0.01, -0.10); Si (-0.31, -0.10, 0.03); Si (1.69, 0.04, 0.07); Si (3.60, 0.02, -0.01); Si (4.11, 1.30, -0.14); Si (4.05, 3.30, 0.02); Si (4.03, 5.24, -0.01); Si (2.79, 6.58, -0.05); Si (1.49, 7.86, -0.00); Si (0.24, 9.23, 0.06); Si (-1.10, 8.14, -0.03); Si (-2.58, 6.92, -0.11); Si (-3.90, 5.59, 0.05); Si (-4.04, 3.93, 0.05); Si (-3.96, 1.93, -0.01)

Relaxed: Si16
Energy released: 46.7 eV, ±2%